# Reaction enthalpies from bond strengths, calculated (gas phase, 298.15 K, bond dissociation enthalpies in kJ/mol, from a machine-learned potential, ±1.9 kJ/mol)

N#CC1CCSCN1 + hydrogen ([H][H]) -> C1CNCSC1 + hydrogen cyanide (C#N)
Broken: C-C in N#CC1CCSCN1 473.0, H-H in hydrogen ([H][H]) 435.4
Formed: C-H in C1CNCSC1 395.4, C-H in hydrogen cyanide (C#N) 528.3
ΔH = 908.4 - 923.7 = -15.3 kJ/mol